## Calculated conformers of COCC/N=C(/CC(N)=O)OC (isolated molecules, atoms numbered as in the SMILES, hydrogens last, machine-learned potential, ±0.1 kcal/mol)

conformer: shape, ΔE (kcal/mol)
1: C1-O2-C3-C4 77°; O2-C3-C4-N5 59°; C3-C4-N5-C6 -105°; N5-C6-C7-C8 -101°; C6-C7-C8-N9 25°; hydrogen bond N9-H···O2 2.09 Å, 0.00
2: C1-O2-C3-C4 180°; O2-C3-C4-N5 62°; C3-C4-N5-C6 -124°; N5-C6-C7-C8 -95°; C6-C7-C8-N9 30°; hydrogen bond N9-H···O2 2.16 Å, 0.32
3: C1-O2-C3-C4 -61°; O2-C3-C4-N5 -42°; C3-C4-N5-C6 -76°; N5-C6-C7-C8 -98°; C6-C7-C8-N9 35°; hydrogen bond N9-H···O2 2.12 Å, 0.98
4: C1-O2-C3-C4 -180°; O2-C3-C4-N5 180°; C3-C4-N5-C6 -179°; N5-C6-C7-C8 -90°; C6-C7-C8-N9 62°, 2.28